Computed enthalpies of homolysis (gas phase, 298.15 K, ±2 kJ/mol)

CSCCCCCF:

| bond | radicals formed | enthalpy of homolysis (kJ/mol) |
| --- | --- | --- |
| C-F | [CH2]CCCCSC + [F] | 474 |
| C-H | CSCCCC[CH]F + [H] | 417 |
| C-H | CSCCC[CH]CF + [H] | 416 |
| C-H | CSCC[CH]CCF + [H] | 413 |
| C-H | CSC[CH]CCCF + [H] | 408 |
| C-H | [CH2]SCCCCCF + [H] | 390 |
| C-H | CS[CH]CCCCF + [H] | 387 |
| C-C | [CH2]CCCSC + [CH2]F | 385 |
| C-C | [CH2]CCSC + [CH2]CF | 377 |
| C-C | [CH2]CSC + [CH2]CCF | 369 |
| C-C | [CH2]SC + [CH2]CCCF | 341 |
| C-S | [CH3] + FCCCCC[S] | 306 |
| C-S | C[S] + [CH2]CCCCF | 304 |

CSCCCCCOC(C)=O:

| bond | radicals formed | enthalpy of homolysis (kJ/mol) |
| --- | --- | --- |
| C-O | CSCCCCC[O] + C[C]=O | 417 |
| C-H | CSCC[CH]CCOC(C)=O + [H] | 413 |
| C-H | CSCCC[CH]COC(C)=O + [H] | 412 |
| C-H | CSCCCC[CH]OC(C)=O + [H] | 411 |
| C-H | [CH2]C(=O)OCCCCCSC + [H] | 410 |
| C-H | CSC[CH]CCCOC(C)=O + [H] | 409 |
| C-C | CSCCCCCO[C]=O + [CH3] | 393 |
| C-H | [CH2]SCCCCCOC(C)=O + [H] | 392 |
| C-H | CS[CH]CCCCOC(C)=O + [H] | 388 |
| C-C | [CH2]CCSC + [CH2]COC(C)=O | 377 |
| C-C | [CH2]CCCSC + [CH2]OC(C)=O | 374 |
| C-O | [CH2]CCCCSC + CC([O])=O | 374 |
| C-C | [CH2]CSC + [CH2]CCOC(C)=O | 369 |
| C-C | [CH2]SC + [CH2]CCCOC(C)=O | 341 |
| C-S | [CH3] + CC(=O)OCCCCC[S] | 306 |
| C-S | C[S] + [CH2]CCCCOC(C)=O | 304 |

CSCCCCCS(C)(=O)=O:

| bond | radicals formed | enthalpy of homolysis (kJ/mol) |
| --- | --- | --- |
| C-H | [CH2]S(=O)(=O)CCCCCSC + [H] | 438 |
| C-H | CSCCCC[CH]S(C)(=O)=O + [H] | 416 |
| C-H | CSCC[CH]CCS(C)(=O)=O + [H] | 413 |
| C-H | CSCCC[CH]CS(C)(=O)=O + [H] | 407 |
| C-H | CSC[CH]CCCS(C)(=O)=O + [H] | 407 |
| C-H | [CH2]SCCCCCS(C)(=O)=O + [H] | 391 |
| C-C | [CH2]CCCSC + [CH2]S(C)(=O)=O | 389 |
| C-H | CS[CH]CCCCS(C)(=O)=O + [H] | 384 |
| C-C | [CH2]CSC + [CH2]CCS(C)(=O)=O | 371 |
| C-C | [CH2]CCSC + [CH2]CS(C)(=O)=O | 371 |
| C-C | [CH2]SC + [CH2]CCCS(C)(=O)=O | 343 |
| C-S | [CH3] + CS(=O)(=O)CCCCC[S] | 307 |
| C-S | C[S] + [CH2]CCCCS(C)(=O)=O | 306 |
| C-S | [CH2]CCCCSC + C[S](=O)=O | 304 |
| C-S | CSCCCCC[S](=O)=O + [CH3] | 298 |

CSCCCCCSC:

| bond | radicals formed | enthalpy of homolysis (kJ/mol) |
| --- | --- | --- |
| C-H | CSCC[CH]CCSC + [H] | 412 |
| C-H | CSC[CH]CCCSC + [H] | 408 |
| C-H | [CH2]SCCCCCSC + [H] | 393 |
| C-H | CS[CH]CCCCSC + [H] | 386 |
| C-C | [CH2]CSC + [CH2]CCSC | 368 |
| C-C | [CH2]SC + [CH2]CCCSC | 341 |
| C-S | [CH3] + CSCCCCC[S] | 306 |
| C-S | C[S] + [CH2]CCCCSC | 305 |